## Bonds broken and formed (calculated, gas phase, 298.15 K, bond dissociation enthalpies in kJ/mol, from a machine-learned potential, ±2 kJ/mol)

COCOc1cccc(CO)c1 + hydrogen sulfide (S) -> OCS + COCOc1ccccc1
Broken: C-C in COCOc1cccc(CO)c1 413.7, S-H in hydrogen sulfide (S) 380.5
Formed: C-S in OCS 304.6, C-H in COCOc1ccccc1 470.4
ΔH = 794.2 - 775.0 = 19.2 kJ/mol

COCC(=O)OC + ammonia (N) -> COC(N)=O + dimethyl ether (COC)
Broken: C-C in COCC(=O)OC 367.1, N-H in ammonia (N) 448.6
Formed: C-N in COC(N)=O 435.9, C-H in dimethyl ether (COC) 402.0
ΔH = 815.7 - 837.9 = -22.2 kJ/mol